**Computed tautomers (isolated molecules, 298.15 K, ±2 kJ/mol)**

tautomer A	tautomer B	ΔH (A to B) (kJ/mol)	ΔG (A to B) (kJ/mol)	B at equilibrium (%)
C=C(C)C1=C(O)NC1N(C)C	C=C(C)C1C(=O)NC1N(C)C	-97.5	-98.8	>99
C=C(C)C1C(O)=NC1N(C)C	C=C(C)C1C(=O)NC1N(C)C	-64.3	-65.4	>99
C=C(C)C1=C(O)NC1S(C)(=O)=O	C=C(C)C1C(=O)NC1S(C)(=O)=O	-100.5	-101.3	>99
C=C(C)C1C(O)=NC1S(C)(=O)=O	C=C(C)C1C(=O)NC1S(C)(=O)=O	-54.8	-55.6	>99
C=C(C)C1NC(O)=C1CCO	C=C(C)C1NC(=O)C1CCO	-119.0	-119.4	>99
C=C(C)C1N=C(O)C1CCO	C=C(C)C1NC(=O)C1CCO	-78.2	-76.9	>99
C=C(C)C1NC(O)=C1CN	C=C(C)C1NC(=O)C1CN	-123.4	-123.3	>99
C=C(C)C1N=C(O)C1CN	C=C(C)C1NC(=O)C1CN	-71.9	-74.1	>99